Reaction thermochemistry (computed, gas phase, 298.15 K, ±2 to 5 kJ/mol)

reaction	ΔH (kJ/mol)	Gibbs energy of reaction (kJ/mol)
Oc1cocc1C1CC1 + O[N+](=O)[O-] (nitric acid) -> O=[N+]([O-])c1occ(C2CC2)c1O + O (water)	-138	-129
Oc1cocc1C1CC1 + ClCl (chlorine) -> Oc1cocc1C1(Cl)CC1 + Cl (hydrogen chloride)	-124	-120
Oc1cocc1C1CC1 + [H][H] (hydrogen) -> CCCc1cocc1O	-150	-118
Oc1cocc1C1CC1 + [H][H] (hydrogen) -> CC(C)c1cocc1O	-154	-120
Oc1cocc1C1CC1 + O[N+](=O)[O-] (nitric acid) -> O=[N+]([O-])c1occ(O)c1C1CC1 + O (water)	-109	-103
Oc1cocc1C1CC1 + ClCl (chlorine) -> Oc1c(C2CC2)coc1Cl + Cl (hydrogen chloride)	-114	-111
Oc1cocc1C1CC1 + ClCl (chlorine) -> Oc1cocc1C1CC1Cl + Cl (hydrogen chloride)	-117	-116
Oc1cocc1C1CC1 + ClCl (chlorine) -> Oc1coc(Cl)c1C1CC1 + Cl (hydrogen chloride)	-115	-113
OB(O)c1ccc2c(c1)CCCC2 + ClCl (chlorine) -> OB(O)c1ccc2c(c1)CC(Cl)CC2 + Cl (hydrogen chloride)	-134	-132
OB(O)c1ccc2c(c1)CCCC2 + ClCl (chlorine) -> OB(O)c1ccc2c(c1Cl)CCCC2 + Cl (hydrogen chloride)	-127	-124
OB(O)c1ccc2c(c1)CCCC2 + O[N+](=O)[O-] (nitric acid) -> O=[N+]([O-])c1c(B(O)O)ccc2c1CCCC2 + O (water)	-133	-124
OB(O)c1ccc2c(c1)CCCC2 + ClCl (chlorine) -> OB(O)c1cc2c(cc1Cl)CCCC2 + Cl (hydrogen chloride)	-140	-136
OB(O)c1ccc2c(c1)CCCC2 + ClCl (chlorine) -> OB(O)c1ccc2c(c1)CCCC2Cl + Cl (hydrogen chloride)	-130	-127
OB(O)c1ccc2c(c1)CCCC2 + O[N+](=O)[O-] (nitric acid) -> O=[N+]([O-])c1cc2c(cc1B(O)O)CCCC2 + O (water)	-137	-129
COCC=C=COc1ccccc1 + ClCl (chlorine) -> COC(Cl)C=C=COc1ccccc1 + Cl (hydrogen chloride)	-133	-131
COCC=C=COc1ccccc1 + C=CC=C (1,3-butadiene) -> COCC=C1CC=CCC1Oc1ccccc1	-227	-163
COCC=C=COc1ccccc1 + Cl (hydrogen chloride) -> COCC=CC(Cl)Oc1ccccc1	-118	-72
COCC=C=COc1ccccc1 + C=CC=C (1,3-butadiene) -> COCC1CC=CCC1=COc1ccccc1	-233	-170
COCC=C=COc1ccccc1 + [H][H] (hydrogen) -> COCCC=COc1ccccc1	-183	-146
COCC=C=COc1ccccc1 + BrBr (bromine) -> COCC(Br)C(Br)=COc1ccccc1	-173	-123
COCC=C=COc1ccccc1 + O (water) -> COCC=CC(O)Oc1ccccc1	-118	-66
COCC=C=COc1ccccc1 + [H][H] (hydrogen) -> COCC=CCOc1ccccc1	-171	-134
O=C(O)C1=NCCO1 -> C1=NCCO1 + O=C=O (carbon dioxide)	-37	-82
O=C(O)C1=NCCO1 + CN (methylamine) -> CNC(=O)C1=NCCO1 + O (water)	-44	-43
O=C(O)C1=NCCO1 + C (methane) -> CC1=NCCO1 + O=CO (formic acid)	1	-8
O=C(O)C1=NCCO1 + ClCl (chlorine) -> O=C(O)C1=NCC(Cl)O1 + Cl (hydrogen chloride)	-127	-122
O=C(O)C1=NCCO1 + ClCl (chlorine) -> O=C(O)C1=NC(Cl)CO1 + Cl (hydrogen chloride)	-121	-117
O=C(O)C1=NCCO1 + [H][H] (hydrogen) -> O=C(O)C1NCCO1	-57	-19
O=C(O)C1=NCCO1 + CO (methanol) -> COC(=O)C1=NCCO1 + O (water)	-12	-9
C#CN(C(=O)c1cc(C=O)ns1)c1cc2nnccc2cn1 + [H][H] (hydrogen) -> C=CN(C(=O)c1cc(C=O)ns1)c1cc2nnccc2cn1	-214	-176
C#CN(C(=O)c1cc(C=O)ns1)c1cc2nnccc2cn1 + NO (hydroxylamine) -> C#CN(C(=O)c1cc(C=NO)ns1)c1cc2nnccc2cn1 + O (water)	-58	-53
C#CN(C(=O)c1cc(C=O)ns1)c1cc2nnccc2cn1 + O (water) -> C#CNc1cc2nnccc2cn1 + O=Cc1cc(C(=O)O)sn1	-36	-50
C#CN(C(=O)c1cc(C=O)ns1)c1cc2nnccc2cn1 + C#N (hydrogen cyanide) -> C#CN(C(=O)c1cc(C(O)C#N)ns1)c1cc2nnccc2cn1	-52	-6
C#CN(C(=O)c1cc(C=O)ns1)c1cc2nnccc2cn1 + O (water) -> C#CN(C(=O)c1cc(C(O)O)ns1)c1cc2nnccc2cn1	-23	23
C#CN(C(=O)c1cc(C=O)ns1)c1cc2nnccc2cn1 + [H][H] (hydrogen) -> C#CN(C(=O)c1cc(CO)ns1)c1cc2nnccc2cn1	-70	-35
C#CN(C(=O)c1cc(C=O)ns1)c1cc2nnccc2cn1 + OO (hydrogen peroxide) -> C#CN(C(=O)c1cc(C(=O)O)ns1)c1cc2nnccc2cn1 + O (water)	-359	-354
C#CN(C(=O)c1cc(C=O)ns1)c1cc2nnccc2cn1 + CO (methanol) -> C#CN(C(=O)c1cc(C(O)OC)ns1)c1cc2nnccc2cn1	-45	8
NC(=O)C1CCN(c2ccccc2)C1 + ClCl (chlorine) -> NC(=O)C1CCN(c2ccc(Cl)cc2)C1 + Cl (hydrogen chloride)	-122	-119
NC(=O)C1CCN(c2ccccc2)C1 + C (methane) -> CC1CCN(c2ccccc2)C1 + NC=O (formamide)	36	24
NC(=O)C1CCN(c2ccccc2)C1 + O[N+](=O)[O-] (nitric acid) -> NC(=O)C1CCN(c2ccc([N+](=O)[O-])cc2)C1 + O (water)	-135	-128
NC(=O)C1CCN(c2ccccc2)C1 + ClCl (chlorine) -> NC(=O)C1CCN(c2ccccc2)C1Cl + Cl (hydrogen chloride)	-143	-142
NC(=O)C1CCN(c2ccccc2)C1 + ClCl (chlorine) -> NC(=O)C1CCN(c2ccccc2Cl)C1 + Cl (hydrogen chloride)	-112	-107
NC(=O)C1CCN(c2ccccc2)C1 + ClCl (chlorine) -> NC(=O)C1(Cl)CCN(c2ccccc2)C1 + Cl (hydrogen chloride)	-126	-122
NC(=O)C1CCN(c2ccccc2)C1 + O[N+](=O)[O-] (nitric acid) -> NC(=O)C1CCN(c2ccccc2[N+](=O)[O-])C1 + O (water)	-111	-102
NC(=O)C1CCN(c2ccccc2)C1 + O (water) -> N (ammonia) + O=C(O)C1CCN(c2ccccc2)C1	10	9